**Calculated geometry (gas phase, Å, at the energy minimum)**

25
C8H15NO
C 0.5777 -0.8666 1.9837
H 0.0870 2.0062 -1.6108
H -1.3398 2.9322 0.7979
H -1.9467 1.5874 -0.2260
H -0.3676 -2.3662 -0.2065
C -1.1035 1.9819 0.3290
H -0.4526 -1.0557 -2.9191
H 0.3464 -1.9287 2.0049
H 0.3838 1.5344 1.7169
N -0.5165 -0.3652 -0.9550
C 0.2089 1.8836 -0.5403
H 1.1426 -0.6049 2.8796
C 0.2294 -0.6606 -2.1673
H -1.7389 -2.0054 -1.2547
C -0.3736 0.9403 1.1843
H -1.7296 -1.4043 0.4095
C 0.3291 0.3996 -0.0275
H 0.9937 2.5380 -0.1674
C 1.3845 -0.4477 0.6886
H 2.2588 0.1371 0.9667
H 1.0228 -1.4068 -2.0083
H 1.7168 -1.3204 0.1288
H 0.6906 0.2414 -2.5634
C -1.1137 -1.5975 -0.4611
O -0.6894 -0.1520 2.0176

Structure: CN(C)[C@]12CCO[C@@H]1CC2

16
C4H8N2O2
H 2.4098 0.6477 0.2596
H -0.3290 1.1017 -0.6036
H 0.5863 1.6007 2.3200
C -0.9917 -1.3713 -0.8243
H 1.5599 2.1958 0.2123
O -2.0528 0.7144 -1.4639
H -1.4751 -2.0851 -0.1544
O 0.9454 -1.5294 0.5309
C -2.0581 -0.4943 -1.4160
N 1.4257 1.1422 1.9942
C 0.1979 -0.7817 -0.0822
H -0.5957 -1.9848 -1.6392
H 1.4000 0.1817 2.3097
N 0.3848 0.5486 -0.1544
C 1.5009 1.1659 0.5550
H -2.9083 -1.0520 -1.8436

Structure: NCNC(=O)CC=O

18
C6H9FO2
H 1.6622 -0.1132 -1.6341
C 1.9838 -0.4364 0.4878
H 1.2955 1.2805 -0.6075
F 2.2476 -1.7718 0.1863
C -2.6161 0.4972 -0.4333
H -3.2930 1.1729 -0.9460
O -0.3242 -0.3452 0.9849
C -1.2414 0.6128 -1.0244
H 1.0922 0.5322 2.1987
C 1.2539 0.1937 -0.6765
C -0.1667 -0.2864 -0.4355
H 1.0401 -1.2467 2.2509
O -0.9775 1.3544 -1.9446
H -0.3081 -1.2907 -0.8548
H 2.9328 0.0312 0.7391
C 0.9626 -0.3739 1.6047
H -2.5758 0.7205 0.6310
H -2.9680 -0.5310 -0.5266

Structure: CC(=O)[C@H]1C[C@H](F)CO1

18
C6H9FO2
H 1.9449 1.7409 -1.9550
C 0.2807 -1.2097 1.2923
H 1.2390 -1.7067 1.1535
H -0.9251 1.6623 0.8986
C -0.4851 0.8034 0.3897
H -2.0027 -0.1447 -0.8711
C 0.1527 1.3408 -0.8929
H 2.1243 1.7300 -0.1728
C -0.6792 -1.5300 0.1705
O 0.4701 0.2040 1.2611
C -1.5238 -0.2776 0.0943
F 0.0426 -1.6533 -1.0178
H -0.1452 -1.5038 2.2543
C 1.6435 1.2606 -1.0298
H 1.9473 0.2144 -1.0293
H -2.2810 -0.3035 0.8769
O -0.5684 1.8269 -1.7351
H -1.2345 -2.4538 0.3127

Structure: CC(=O)[C@H]1C[C@@H](F)CO1

25
C8H13BO3
H 0.3236 -5.4316 0.0462
H 0.0594 3.4864 -0.0311
H -0.1064 -1.3823 1.1434
H -0.7731 0.3775 0.0871
H -2.1807 4.3986 -0.2244
C -1.8905 3.5190 -0.7802
C 0.1141 0.6257 -0.5021
O 0.4220 -0.4648 -1.3764
C 0.3764 -1.7148 -0.8744
C -0.6621 3.0120 -0.6858
C -0.2070 1.7956 -1.4293
H 0.2056 1.0806 2.2062
H 0.6896 2.0162 -2.0139
H 2.2386 0.9780 -0.0927
C 1.2738 0.9188 0.3996
C 0.0913 -2.1171 0.3740
C 1.1645 1.1402 1.7069
H 0.6046 -2.4330 -1.6508
O 0.3653 -4.5336 -0.2869
H -0.9812 1.4695 -2.1241
H -2.6354 3.0674 -1.4225
H -0.3951 -3.4439 2.5829
H 2.0244 1.3894 2.3110
B 0.0811 -3.6273 0.6952
O -0.2028 -4.1267 1.9419

Structure: C=CC[C@H](C=C)O/C=C/B(O)O

25
C8H13BO3
H 2.4397 1.9374 0.8790
O -3.7171 -0.0045 -2.6681
C 1.1173 0.2755 0.3430
H 2.5083 -2.4690 2.6601
H -0.1191 -2.1761 1.1106
C -0.1043 0.1366 -1.6786
B -2.6586 0.0463 -1.8096
C 1.6077 -2.7614 2.1354
H 1.8915 -0.2504 -0.2272
O -0.1326 0.0783 -0.3151
C 0.6810 2.7288 0.0542
H -2.0815 0.0822 0.0289
H 1.4093 -3.8190 2.0415
C 0.7745 -1.8529 1.6314
H 1.9091 -0.1672 2.2810
H -1.0833 0.1300 -3.4785
H -4.5487 -0.0329 -2.1907
C -1.2252 0.1063 -2.4068
H 0.1711 0.1120 2.2385
O -2.9051 0.0497 -0.4667
C 1.4689 1.7293 0.4429
H 0.8918 0.1961 -2.1037
H 0.9952 3.7555 0.1671
H -0.2886 2.5451 -0.3861
C 0.9986 -0.3757 1.7173

Structure: C=CC[C@H](C=C)O/C=C\B(O)O